# Calculated proton affinities of CC(=O)Nc1cccc([N+](=O)[O-])c1C (isolated molecules, 298.15 K, ±2 kJ/mol)

ion formed: atom; proton affinity (kJ/mol)
- CC(=[OH+])Nc1cccc([N+](=O)[O-])c1C: O; 871.5